Bond dissociation enthalpies of C[Si](C)(C)C1OC1c1ccc(C(F)(F)F)cc1, computed (gas phase, 298.15 K, from a machine-learned potential, ±3 kJ/mol)

{"bond": "C-F", "radicals_formed": "C[Si](C)(C)C1OC1c1ccc([C](F)F)cc1 + [F] (fluorine atom)", "bond_dissociation_enthalpy_kj_per_mol": 498}
{"bond": "C-H", "radicals_formed": "C[Si](C)(C)C1OC1c1c[c]c(C(F)(F)F)cc1 + [H] (hydrogen atom)", "bond_dissociation_enthalpy_kj_per_mol": 478}
{"bond": "C-H", "radicals_formed": "C[Si](C)(C)C1OC1c1[c]cc(C(F)(F)F)cc1 + [H] (hydrogen atom)", "bond_dissociation_enthalpy_kj_per_mol": 475}
{"bond": "C-C", "radicals_formed": "C[Si](C)(C)C1OC1c1cc[c]cc1 + F[C](F)F", "bond_dissociation_enthalpy_kj_per_mol": 464}
{"bond": "C-C", "radicals_formed": "C[Si](C)(C)C1[CH]O1 + FC(F)(F)c1cc[c]cc1", "bond_dissociation_enthalpy_kj_per_mol": 462}
{"bond": "C-H", "radicals_formed": "[CH2][Si](C)(C)C1OC1c1ccc(C(F)(F)F)cc1 + [H] (hydrogen atom)", "bond_dissociation_enthalpy_kj_per_mol": 424}
{"bond": "C-H", "radicals_formed": "C[Si](C)(C)[C]1OC1c1ccc(C(F)(F)F)cc1 + [H] (hydrogen atom)", "bond_dissociation_enthalpy_kj_per_mol": 402}
{"bond": "C-H", "radicals_formed": "C[Si](C)(C)C1O[C]1c1ccc(C(F)(F)F)cc1 + [H] (hydrogen atom)", "bond_dissociation_enthalpy_kj_per_mol": 396}
{"bond": "C-Si", "radicals_formed": "C[Si](C)C + FC(F)(F)c1ccc(C2[CH]O2)cc1", "bond_dissociation_enthalpy_kj_per_mol": 394}
{"bond": "C-Si", "radicals_formed": "[CH3] (methyl radical) + C[Si](C)C1OC1c1ccc(C(F)(F)F)cc1", "bond_dissociation_enthalpy_kj_per_mol": 389}